## Computed isomers (isolated molecules, 298.15 K)

### C12H24BNO4Si (±0.3 kcal/mol)

isomer	enthalpy above the lowest of these (kcal/mol)
C[Si](C)(C)C(=O)[C@H]1CC[C@H]2[C@H](N)[C@@H](B(O)O)[C@H]2[C@@H]1O	0.0
C[Si](C)(C)C(=O)[C@H]1CC[C@H]2[C@H](N)[C@@H](B(O)O)[C@H]2[C@H]1O	1.2
C[Si](C)(C)C(=O)[C@H]1CC[C@H]2[C@@H](N)[C@H](B(O)O)[C@H]2[C@@H]1O	3.4

### C9H8O2S (±0.5 kcal/mol)

isomer	enthalpy above the lowest of these (kcal/mol)
O=C(S)CC(=O)c1ccccc1	0.0
C#CCc1ccc(OC(C)=O)s1	47.4

### C10H17NOSSi (±0.6 kcal/mol)

isomer	enthalpy above the lowest of these (kcal/mol)
C[Si](C)(C)CC(=O)NCc1cccs1	0.0
C[Si](C)(C)CN(C=O)Cc1cccs1	14.3

### C9H14ClNO4S (±0.3 kcal/mol)

isomer	enthalpy above the lowest of these (kcal/mol)
CO[C@]1(C(=O)CS(C)(=O)=O)C[C@H]2N[C@@]2(Cl)C1	0.0
CO[C@]1(C(=O)CS(C)(=O)=O)C[C@@H]2N[C@]2(Cl)C1	1.1